Calculated tautomers (isolated molecules, 298.15 K, machine-learned potential, ±2 kJ/mol)

tautomer A	tautomer B	ΔH (A to B) (kJ/mol)	ΔG (A to B) (kJ/mol)
CC(O)=CN=C(O)OCc1ccccc1	CC(=O)CNC(=O)OCc1ccccc1	-98.1	-101.2
C=C(O)CNC(=O)OCc1ccccc1	CC(=O)CNC(=O)OCc1ccccc1	-43.9	-50.8
CC(O)=CNC(=O)OCc1ccccc1	CC(=O)CNC(=O)OCc1ccccc1	-30.6	-37.0
C=C(O)CN=C(O)OCc1ccccc1	CC(=O)CNC(=O)OCc1ccccc1	-128.5	-134.0
CC(=O)COC(O)=NCBr	CC(=O)COC(=O)NCBr	-76.5	-78.0
C=C(O)COC(=O)NCBr	CC(=O)COC(=O)NCBr	-37.1	-41.6
CC(O)=COC(O)=NCBr	CC(=O)COC(=O)NCBr	-113.4	-116.5
C=C(O)COC(O)=NCBr	CC(=O)COC(=O)NCBr	-115.6	-120.8
C=C(O)COC(=O)NCC#N	CC(=O)COC(=O)NCC#N	-39.5	-44.6
CC(O)=COC(O)=NCC#N	CC(=O)COC(=O)NCC#N	-113.4	-118.3
C=C(O)COC(O)=NCC#N	CC(=O)COC(=O)NCC#N	-123.6	-126.1
CC(O)=COC(=O)NCC#N	CC(=O)COC(=O)NCC#N	-40.1	-41.3
C=C(O)COC(=O)NCC(C)(C)C	CC(=O)COC(=O)NCC(C)(C)C	-38.4	-42.1
CC(O)=COC(O)=NCC(C)(C)C	CC(=O)COC(=O)NCC(C)(C)C	-118.3	-121.1
C=C(O)COC(O)=NCC(C)(C)C	CC(=O)COC(=O)NCC(C)(C)C	-116.0	-121.0
CC(=O)COC(O)=NCC(C)(C)C	CC(=O)COC(=O)NCC(C)(C)C	-81.8	-82.0
CC(=O)COC(O)=NCC(C)C	CC(=O)COC(=O)NCC(C)C	-81.7	-82.2
C=C(O)COC(O)=NCC(C)C	CC(=O)COC(=O)NCC(C)C	-114.1	-118.6
CC(O)=COC(O)=NCC(C)C	CC(=O)COC(=O)NCC(C)C	-118.3	-122.1
CC(O)=COC(=O)NCC(C)C	CC(=O)COC(=O)NCC(C)C	-39.4	-38.6
CC(O)=COC(O)=NCC(F)(F)F	CC(=O)COC(=O)NCC(F)(F)F	-119.9	-121.6
C=C(O)COC(O)=NCC(F)(F)F	CC(=O)COC(=O)NCC(F)(F)F	-112.1	-118.1
CC(=O)COC(O)=NCC(F)(F)F	CC(=O)COC(=O)NCC(F)(F)F	-73.4	-75.3
CC(O)=COC(=O)NCC(F)(F)F	CC(=O)COC(=O)NCC(F)(F)F	-39.8	-40.7